Calculated positions (Å) and forces (kJ/mol/Å, ±0.9), a distorted molecule. Atoms in the order of the SMILES, hydrogens last

## CCCC(=O)N(C)C[Si](C)(C)C

Energy above the relaxed shape: 41.9 kJ/mol

atom x y z Fx Fy Fz
C1 -2.046 0.299 3.079 -15.7 301.6 -77.9
C2 -0.714 -0.102 3.559 110.8 -139.6 143.7
C3 0.062 -0.914 2.534 4.3 -12.8 58.4
C4 0.557 -0.049 1.426 23.1 38.7 -126.0
O5 0.531 1.179 1.474 1.8 -26.7 23.1
N6 1.022 -0.669 0.298 43.5 -32.0 -24.2
C7 1.284 -2.123 0.149 -67.6 168.4 65.1
C8 1.552 0.185 -0.784 7.6 -152.6 -82.3
Si9 0.219 0.621 -2.052 34.0 76.4 -43.6
C10 -1.151 1.566 -1.232 43.0 83.5 142.5
C11 1.046 1.659 -3.404 -0.3 114.7 172.5
C12 -0.471 -0.884 -2.862 -59.7 -174.0 112.1
H13 -1.917 0.988 2.199 -21.2 -55.8 68.5
H14 -2.569 0.894 3.839 1.0 -22.0 -16.0
H15 -2.674 -0.480 2.767 -70.3 -129.1 -25.6
H16 -0.841 -0.746 4.463 15.0 34.2 -50.4
H17 -0.088 0.734 3.883 -30.8 5.7 -18.5
H18 0.936 -1.392 2.982 -2.0 -0.6 13.0
H19 -0.562 -1.719 2.157 -11.8 -7.6 -13.4
H20 0.788 -2.628 0.955 -25.5 -42.4 9.0
H21 0.916 -2.439 -0.807 -17.5 -30.1 -39.5
H22 2.329 -2.306 0.234 88.0 -18.7 -7.9
H23 1.993 1.072 -0.396 22.7 73.4 52.5
H24 2.380 -0.376 -1.296 -61.5 31.7 40.7
H25 -1.661 0.957 -0.448 31.4 44.4 -55.1
H26 -0.752 2.506 -0.718 -44.2 -126.0 -57.8
H27 -1.872 1.893 -1.962 -41.0 3.4 -28.6
H28 1.478 2.588 -2.920 -26.6 -94.8 -54.3
H29 0.348 2.011 -4.141 -36.8 2.1 -39.5
H30 1.829 1.111 -3.877 58.7 -29.6 -38.5
H31 -0.963 -1.544 -2.063 53.6 76.9 -93.6
H32 -1.250 -0.694 -3.597 3.1 19.4 -7.4
H33 0.295 -1.519 -3.325 -8.9 20.1 -1.3